Deprotonation enthalpies, computed (isolated molecules, 298.15 K, ±0.6 kcal/mol)

**CC(C)CC(C(=O)NCC(N)=O)C(C)C**

| ion formed | atom | deprotonation enthalpy (kcal/mol) |
| --- | --- | --- |
| CC(C)CC(C(=O)[N-]CC(N)=O)C(C)C | N | 343.9 |
| CC(C)CC(C(=O)NCC([NH-])=O)C(C)C | N | 348.3 |
| CC(C)C[C-](C(=O)NCC(N)=O)C(C)C | C | 364.1 |
| CC(C)CC(C(=O)N[CH-]C(N)=O)C(C)C | C | 365.0 |

**CC(C)CC(C(=O)NCN(C)C)N(C)C**

| ion formed | atom | deprotonation enthalpy (kcal/mol) |
| --- | --- | --- |
| CC(C)CC(C(=O)[N-]CN(C)C)N(C)C | N | 353.6 |
| CC(C)C[C-](C(=O)NCN(C)C)N(C)C | C | 369.4 |

**CC(C)CC(N)C(=O)NCc1ccccc1**

| ion formed | atom | deprotonation enthalpy (kcal/mol) |
| --- | --- | --- |
| CC(C)CC(N)C(=O)[N-]Cc1ccccc1 | N | 352.4 |
| CC(C)C[C-](N)C(=O)NCc1ccccc1 | C | 372.1 |
| CC(C)CC([NH-])C(=O)NCc1ccccc1 | N | 374.3 |

**CC(C)CNC(=O)C(CCN)C(=O)O**

| ion formed | atom | deprotonation enthalpy (kcal/mol) |
| --- | --- | --- |
| CC(C)CNC(=O)C(CCN)C(=O)[O-] | O | 330.7 |
| CC(C)C[N-]C(=O)C(CCN)C(=O)O | N | 336.9 |
| CC(C)CNC(=O)[C-](CCN)C(=O)O | C | 339.3 |

**CC(C)CNC(=O)C(CO)C(C)(C)C**

| ion formed | atom | deprotonation enthalpy (kcal/mol) |
| --- | --- | --- |
| CC(C)C[N-]C(=O)C(CO)C(C)(C)C | N | 348.5 |
| CC(C)CNC(=O)C(C[O-])C(C)(C)C | O | 352.8 |
| CC(C)CNC(=O)[C-](CO)C(C)(C)C | C | 367.6 |

**CC(C)CNC(=O)C(Cc1ccccc1)C(=O)O**

| ion formed | atom | deprotonation enthalpy (kcal/mol) |
| --- | --- | --- |
| CC(C)CNC(=O)C(Cc1ccccc1)C(=O)[O-] | O | 328.8 |
| CC(C)C[N-]C(=O)C(Cc1ccccc1)C(=O)O | N | 336.7 |
| CC(C)CNC(=O)[C-](Cc1ccccc1)C(=O)O | C | 338.5 |

**CC(C)CNC(=O)C(S)CO**

| ion formed | atom | deprotonation enthalpy (kcal/mol) |
| --- | --- | --- |
| CC(C)CNC(=O)C([S-])CO | S | 332.7 |
| CC(C)C[N-]C(=O)C(S)CO | N | 345.9 |
| CC(C)CNC(=O)[C-](S)CO | C | 357.1 |

**CC(CC(=O)O)C(=O)NCC#N**

| ion formed | atom | deprotonation enthalpy (kcal/mol) |
| --- | --- | --- |
| CC(CC(=O)[O-])C(=O)NCC#N | O | 325.5 |
| CC(CC(=O)O)C(=O)[N-]CC#N | N | 326.2 |
| C[C-](CC(=O)O)C(=O)NCC#N | C | 347.5 |
| CC([CH-]C(=O)O)C(=O)NCC#N | C | 347.5 |
| CC(CC(=O)O)C(=O)N[CH-]C#N | C | 358.4 |

**CC(CCc1ccccc1)C(=O)NCC(F)(F)F**

| ion formed | atom | deprotonation enthalpy (kcal/mol) |
| --- | --- | --- |
| CC(CCc1ccccc1)C(=O)[N-]CC(F)(F)F | N | 343.2 |
| C[C-](CCc1ccccc1)C(=O)NCC(F)(F)F | C | 366.8 |

**CCC(C(=O)NCBr)C(F)(F)F**

| ion formed | atom | deprotonation enthalpy (kcal/mol) |
| --- | --- | --- |
| CC[C-](C(=O)NCBr)C(F)(F)F | C | 345.5 |

**CCC(C(=O)NCC(C)C)C(C)C**

| ion formed | atom | deprotonation enthalpy (kcal/mol) |
| --- | --- | --- |
| CCC(C(=O)[N-]CC(C)C)C(C)C | N | 357.3 |
| CC[C-](C(=O)NCC(C)C)C(C)C | C | 376.5 |

**CCC(C(=O)NCC(F)(F)F)C(=O)OC**

| ion formed | atom | deprotonation enthalpy (kcal/mol) |
| --- | --- | --- |
| CC[C-](C(=O)NCC(F)(F)F)C(=O)OC | C | 338.5 |
| CCC(C(=O)[N-]CC(F)(F)F)C(=O)OC | N | 343.7 |